Vibrations, calculated (isolated molecules, harmonic)

C=C[C@H](N/C=C\CCO)C1CCC1, C11H19NO

Frequencies (harmonic, cm-1): 31, 44, 75, 75, 85, 107, 134, 149, 196, 222, 227, 276, 299, 342, 388, 411, 446, 474, 568, 613, 649, 681, 719, 768, 791, 817, 854, 908, 913, 935, 938, 940, 958, 964, 993, 1018, 1021, 1047, 1067, 1096, 1098, 1131, 1169, 1178, 1197, 1208, 1223, 1239, 1258, 1262, 1263, 1273, 1291, 1300, 1306, 1314, 1319, 1341, 1366, 1392, 1428, 1449, 1460, 1482, 1483, 1490, 1516, 1517, 1529, 1690, 1710, 2941, 3010, 3024, 3048, 3052, 3059, 3059, 3068, 3082, 3113, 3119, 3132, 3139, 3153, 3167, 3194, 3234, 3545, 3857
Zero-point energy: 748 kJ/mol
Entropy at 298.15 K (vibrations below 60 cm^-1 counted as 60): 508.5 J/(mol K)
Rotational constants (GHz): 1.051, 0.490, 0.351

C=C[C@H](N/C=C/CCO)c1cccs1, C11H15NOS

Frequencies (harmonic, cm-1): 24, 34, 48, 68, 82, 88, 145, 171, 202, 233, 274, 310, 342, 363, 372, 396, 407, 444, 512, 523, 588, 599, 674, 685, 709, 760, 795, 819, 844, 868, 876, 915, 916, 947, 959, 963, 994, 1010, 1046, 1072, 1092, 1095, 1132, 1137, 1172, 1206, 1230, 1248, 1256, 1299, 1319, 1320, 1348, 1350, 1385, 1386, 1397, 1431, 1461, 1476, 1480, 1514, 1518, 1573, 1696, 1721, 2999, 3024, 3030, 3079, 3101, 3141, 3151, 3153, 3169, 3203, 3224, 3242, 3256, 3620, 3775
Zero-point energy: 631 kJ/mol
Entropy at 298.15 K (vibrations below 60 cm^-1 counted as 60): 516.1 J/(mol K)
Rotational constants (GHz): 0.766, 0.474, 0.345

C=C[C@H](N/C=C/CCl)C(F)(F)F, C7H9ClF3N

Frequencies (harmonic, cm-1): 35, 42, 61, 85, 97, 136, 190, 221, 244, 294, 314, 371, 374, 411, 448, 504, 565, 589, 619, 659, 705, 733, 814, 878, 898, 959, 961, 1000, 1017, 1026, 1107, 1161, 1164, 1196, 1216, 1257, 1282, 1305, 1331, 1331, 1345, 1374, 1385, 1451, 1495, 1544, 1696, 1723, 3064, 3093, 3154, 3161, 3172, 3188, 3195, 3255, 3643
Zero-point energy: 410 kJ/mol
Entropy at 298.15 K (vibrations below 60 cm^-1 counted as 60): 478.4 J/(mol K)
Rotational constants (GHz): 1.310, 0.360, 0.318

C=C[C@H](N/C=C/CCl)NC(C)=O, C8H13ClN2O

Frequencies (harmonic, cm-1): 25, 41, 82, 82, 90, 102, 121, 154, 195, 215, 276, 340, 350, 378, 405, 483, 493, 551, 587, 615, 664, 690, 757, 812, 858, 888, 919, 966, 984, 987, 1004, 1026, 1038, 1062, 1098, 1114, 1146, 1200, 1232, 1263, 1274, 1311, 1320, 1342, 1352, 1404, 1416, 1446, 1476, 1490, 1494, 1508, 1533, 1699, 1722, 1744, 3051, 3080, 3094, 3128, 3154, 3154, 3161, 3166, 3167, 3171, 3252, 3544, 3619
Zero-point energy: 542 kJ/mol
Entropy at 298.15 K (vibrations below 60 cm^-1 counted as 60): 495.7 J/(mol K)
Rotational constants (GHz): 0.936, 0.517, 0.389

C=C[C@H](N/C=C\CCl)c1ccco1, C10H12ClNO

Frequencies (harmonic, cm-1): 38, 49, 60, 74, 87, 116, 154, 211, 231, 282, 297, 376, 427, 487, 538, 592, 610, 616, 654, 673, 721, 749, 751, 798, 840, 886, 899, 929, 951, 954, 957, 986, 1011, 1019, 1034, 1092, 1109, 1132, 1170, 1195, 1217, 1234, 1261, 1279, 1281, 1318, 1330, 1361, 1418, 1427, 1454, 1500, 1508, 1548, 1637, 1693, 1702, 3023, 3086, 3151, 3168, 3170, 3182, 3222, 3245, 3253, 3266, 3292, 3554
Zero-point energy: 530 kJ/mol
Entropy at 298.15 K (vibrations below 60 cm^-1 counted as 60): 483.5 J/(mol K)
Rotational constants (GHz): 1.031, 0.431, 0.382

C=C[C@H](N/C=C/CF)C(=C)C, C9H14FN

Frequencies (harmonic, cm-1): 40, 59, 71, 88, 128, 141, 184, 202, 232, 254, 323, 362, 392, 444, 477, 507, 548, 577, 657, 694, 730, 808, 850, 919, 940, 953, 964, 972, 1001, 1007, 1015, 1036, 1040, 1072, 1140, 1174, 1248, 1268, 1283, 1312, 1322, 1326, 1343, 1369, 1410, 1415, 1453, 1454, 1488, 1501, 1515, 1521, 1686, 1706, 1719, 3018, 3027, 3054, 3089, 3105, 3131, 3137, 3154, 3161, 3169, 3200, 3226, 3245, 3616
Zero-point energy: 560 kJ/mol
Entropy at 298.15 K (vibrations below 60 cm^-1 counted as 60): 467.8 J/(mol K)
Rotational constants (GHz): 1.689, 0.590, 0.499